## Bond dissociation enthalpies (computed, isolated molecules, 298.15 K, machine-learned potential, ±0.5 kcal/mol)

### O=C(O)c1cccc(CO)n1

bond: radicals formed | bond dissociation enthalpy (kcal/mol)
C-H: O=C(O)c1[c]ccc(CO)n1 + [H] | 116.1
C-H: O=C(O)c1cc[c]c(CO)n1 + [H] | 114.8
C-H: O=C(O)c1c[c]cc(CO)n1 + [H] | 112.6
O-H: [O]C(=O)c1cccc(CO)n1 + [H] | 111.4
C-O: O=[C]c1cccc(CO)n1 + [OH] | 111.3
O-H: [O]Cc1cccc(C(=O)O)n1 + [H] | 105.2
C-C: O=[C]O + OCc1ccc[c]n1 | 101.8
C-C: O=C(O)c1ccc[c]n1 + [CH2]O | 97.7
C-O: [CH2]c1cccc(C(=O)O)n1 + [OH] | 82.8
C-H: O=C(O)c1cccc([CH]O)n1 + [H] | 80.0

### O=CCC(=O)C=O

C-H: O=C[CH]C(=O)C=O + [H] | 90.0
C-H: O=[C]CC(=O)C=O + [H] | 89.8
C-H: O=[C]C(=O)CC=O + [H] | 87.6
C-C: [CH2]C=O + O=[C]C=O | 74.6
C-C: [CH]=O + [CH2]C(=O)C=O | 74.5
C-C: O=[C]CC=O + [CH]=O | 72.9

### Fc1cccc(NCc2ccccc2)c1

C-F: [F] + [c]1cccc(NCc2ccccc2)c1 | 126.8
C-H: Fc1[c]ccc(NCc2ccccc2)c1 + [H] | 116.2
C-H: Fc1[c]c(NCc2ccccc2)ccc1 + [H] | 115.5
C-H: Fc1cc[c]c(NCc2ccccc2)c1 + [H] | 114.0
C-H: Fc1cccc(NCc2cc[c]cc2)c1 + [H] | 113.0
C-H: Fc1c[c]cc(NCc2ccccc2)c1 + [H] | 112.7
C-H: Fc1cccc(NCc2c[c]ccc2)c1 + [H] | 112.6
C-H: Fc1cccc(NCc2[c]cccc2)c1 + [H] | 112.6
C-N: Fc1c[c]ccc1 + [NH]Cc1ccccc1 | 101.8
C-C: [CH2]Nc1cccc(F)c1 + [c]1ccccc1 | 94.0
N-H: Fc1cccc([N]Cc2ccccc2)c1 + [H] | 90.3
C-H: Fc1cccc(N[CH]c2ccccc2)c1 + [H] | 80.4
C-N: [NH]c1cccc(F)c1 + [CH2]c1ccccc1 | 62.0